Effects of one substituent (computed, isolated molecules, 298.15 K, ±0.5 kcal/mol):

**Bond dissociation enthalpy**

| substituent | molecule | product | bond dissociation enthalpy (kcal/mol) |
| --- | --- | --- | --- |
| bromo | CC(=O)CNS(=O)(=O)c1cccc(Br)c1 | CC(=O)CNS(=O)(=O)c1c[c]cc(Br)c1 + [H] | 112.7 |
| amino | CC(=O)CNS(=O)(=O)c1cccc(N)c1 | CC(=O)CNS(=O)(=O)c1c[c]cc(N)c1 + [H] | 113.0 |
| mercapto | CC(=O)CNS(=O)(=O)c1cccc(S)c1 | CC(=O)CNS(=O)(=O)c1c[c]cc(S)c1 + [H] | 113.2 |
| acetoxy | CC(=O)CNS(=O)(=O)c1cccc(OC(C)=O)c1 | CC(=O)CNS(=O)(=O)c1c[c]cc(OC(C)=O)c1 + [H] | 113.5 |
| trifluoromethyl | CC(=O)CNS(=O)(=O)c1cccc(C(F)(F)F)c1 | CC(=O)CNS(=O)(=O)c1c[c]cc(C(F)(F)F)c1 + [H] | 113.9 |

**Deprotonation enthalpy**

| substituent | molecule | product | deprotonation enthalpy (kcal/mol) |
| --- | --- | --- | --- |
| nitro | O=CCSC[N+](=O)[O-] | O=C[CH-]SC[N+](=O)[O-] | 339.7 |
| hydroxymethyl | O=CCSCCO | O=C[CH-]SCCO | 341.3 |
| mercapto | O=CCSCS | O=C[CH-]SCS | 344.8 |
| acetoxy | CC(=O)OCSCC=O | CC(=O)OCS[CH-]C=O | 347.1 |
| fluoro | O=CCSCF | O=C[CH-]SCF | 348.1 |